# Computed deprotonation enthalpies (isolated molecules, 298.15 K, machine-learned potential, ±1.9 kJ/mol)

## C=CSC(C=C)C(N)=O

ion formed,atom,deprotonation enthalpy (kJ/mol)
C=CS[C-](C=C)C(N)=O,C,1438.6
C=CSC(C=C)C([NH-])=O,N,1466.9

## O=C1CCCCN1

ion formed,atom,deprotonation enthalpy (kJ/mol)
O=C1CCCC[N-]1,N,1534.0
O=C1[CH-]CCCN1,C,1576.1

## C#Cc1cocc1Cl

ion formed,atom,deprotonation enthalpy (kJ/mol)
[C-]#Cc1cocc1Cl,C,1543.0